Bond strengths, calculated (gas phase, 298.15 K, ±0.5 kcal/mol)

**CC1CCC(C2CC2)CC1**

bond	radicals formed	bond dissociation enthalpy (kcal/mol)
C-C	methyl radical ([CH3]) + [CH]1CCC(C2CC2)CC1	89.4
C-C	CC1CC[CH]CC1 + [CH]1CC1	98.3
C-H	[CH2]C1CCC(C2CC2)CC1 + hydrogen atom ([H])	102.0
C-H	C[C]1CCC(C2CC2)CC1 + hydrogen atom ([H])	97.3
C-H	CC1[CH]CC(C2CC2)CC1 + hydrogen atom ([H])	99.1
C-H	CC1C[CH]C(C2CC2)CC1 + hydrogen atom ([H])	99.2
C-H	CC1CC[C](C2CC2)CC1 + hydrogen atom ([H])	96.3
C-H	CC1CCC([C]2CC2)CC1 + hydrogen atom ([H])	106.4
C-H	CC1CCC(C2[CH]C2)CC1 + hydrogen atom ([H])	108.8

**CC1CCC(CO)CC1**

bond	radicals formed	bond dissociation enthalpy (kcal/mol)
C-C	methyl radical ([CH3]) + OCC1CC[CH]CC1	89.4
C-C	CC1CC[CH]CC1 + [CH2]O	85.9
C-O	[CH2]C1CCC(C)CC1 + hydroxyl radical ([OH])	94.1
C-H	[CH2]C1CCC(CO)CC1 + hydrogen atom ([H])	101.7
C-H	C[C]1CCC(CO)CC1 + hydrogen atom ([H])	97.3
C-H	CC1[CH]CC(CO)CC1 + hydrogen atom ([H])	99.2
C-H	CC1C[CH]C(CO)CC1 + hydrogen atom ([H])	98.8
C-H	CC1CC[C](CO)CC1 + hydrogen atom ([H])	97.5
C-H	CC1CCC([CH]O)CC1 + hydrogen atom ([H])	95.2
O-H	CC1CCC(C[O])CC1 + hydrogen atom ([H])	104.4